Calculated geometry (isolated molecules, Å, at the energy minimum):

45
C14H26O3S2
H 0.841 -3.901 -2.684
H 1.081 0.806 3.876
H 1.171 -2.019 0.426
C 1.002 1.164 0.388
O 0.941 -0.678 1.976
H -2.370 -0.072 2.693
H 0.027 2.186 4.206
H 1.241 2.297 2.943
C -1.485 0.212 3.261
C -1.310 2.286 1.883
H 1.643 -3.161 -4.078
C 1.321 -2.996 -3.051
H 1.620 -0.070 -1.270
H 3.414 -0.098 1.193
H 3.458 -1.216 -0.170
C -1.003 -0.771 -1.364
S -1.275 -0.594 0.428
C 0.530 1.623 3.419
H -0.546 -2.026 -3.558
C 0.368 -1.828 -2.994
H 0.355 1.732 -0.276
C 0.155 0.272 1.303
S -2.653 -1.428 -1.961
C -3.004 0.116 -2.837
H -0.980 -0.691 3.599
H -2.828 -0.009 -3.903
H 2.258 -2.180 1.821
H -1.820 0.769 4.137
H 1.507 1.876 1.042
H -2.392 1.460 -1.260
O 0.028 -1.640 -1.614
H -1.818 2.797 2.701
C -0.534 1.097 2.446
H -4.036 0.414 -2.665
C 2.072 0.430 -0.419
H -1.823 1.954 -2.879
C -2.026 1.109 -2.226
O -0.796 0.425 -2.053
H 0.826 -0.918 -3.379
H -2.064 1.964 1.165
C 1.782 -1.470 1.147
H -0.652 3.008 1.400
H 2.775 1.166 -0.813
C 2.798 -0.597 0.441
H 2.201 -2.798 -2.441

Structure: CCO[C@@]1(S[C@]2(C(C)(C)C)CCCCO2)OCCS1

24
C10H10N2O2
C -1.313 -0.508 0.648
H -1.240 -2.457 -2.413
C 2.201 2.398 0.138
H 3.138 0.753 -0.771
C -0.820 -2.786 -0.314
H -2.284 -0.897 0.929
N 2.324 1.122 -0.319
C 0.847 -0.908 -0.361
H 1.560 -1.559 -0.851
H -2.044 -3.878 -1.737
O 1.231 4.709 1.289
H -2.640 -2.258 -1.366
C -0.404 -1.376 0.005
H -1.712 1.455 1.433
O -0.664 3.736 1.722
C -1.008 0.807 0.935
C 0.953 2.534 0.685
C 0.256 1.289 0.568
H -1.329 -3.216 0.551
C 1.158 0.420 -0.073
H 0.068 -3.394 -0.493
N 0.476 3.742 1.271
H 2.988 3.125 0.053
C -1.742 -2.852 -1.530

Structure: CCc1ccc2c([N+](=O)[O-])c[nH]c2c1

30
C10H20
H 0.069 -0.937 -1.621
H 4.188 -0.584 2.510
C -1.622 1.951 -0.678
H -0.557 1.815 -0.493
H -2.130 1.959 0.289
C -2.183 0.841 -1.556
H -4.230 1.074 -0.911
C 0.024 -1.201 0.446
H -0.587 -1.165 1.346
H 4.188 -1.232 0.871
C -0.545 -0.907 -0.724
H -2.494 -0.554 0.055
C -1.982 -0.534 -0.911
H 1.286 1.175 0.917
H -1.641 0.846 -2.508
H 3.606 -2.223 2.209
H 2.839 1.407 1.727
H -2.468 -1.284 -1.543
H 1.960 -1.599 -0.342
H -3.820 2.038 -2.328
H 1.508 -2.607 1.025
H 2.786 0.780 0.078
H 1.700 -0.657 2.540
H -1.767 2.927 -1.141
C 3.633 -1.209 1.811
C 2.228 -0.667 1.581
C -3.660 1.076 -1.842
H -4.068 0.298 -2.486
C 1.457 -1.588 0.630
C 2.284 0.759 1.049

Structure: CC(C)C/C=C/CC(C)C

24
C7H15NO
H -1.159 2.004 -1.264
C 2.032 -2.443 -0.407
C -1.061 1.359 -0.385
H -0.936 -1.827 -0.841
H 2.679 -0.495 0.235
H -2.164 0.213 1.732
C -1.869 1.954 0.748
H 1.345 -2.899 -1.120
H 1.784 -2.826 0.584
H 1.057 1.531 -0.835
N -1.750 1.114 1.935
H -2.272 1.513 2.703
O -1.628 0.078 -0.691
H 3.038 -2.781 -0.653
C 0.420 1.110 -0.055
C 1.933 -0.924 -0.437
H -0.241 -0.700 -2.027
H -1.470 2.944 0.975
H 0.306 -0.777 0.961
C 0.558 -0.414 -0.039
H 2.170 -0.555 -1.439
H -2.901 2.081 0.403
H 0.694 1.554 0.899
C -0.565 -0.815 -0.983

Structure: CC[C@@H]1CO[C@@H](CN)C1

24
C7H15NO
H 0.360 0.616 -0.984
H -0.680 -0.731 -1.493
H -3.436 2.104 -0.470
C 0.964 -1.283 -0.179
C 2.309 -1.158 -0.867
N 2.853 0.180 -0.663
C -0.939 -0.079 0.593
H 2.168 -1.324 -1.937
H 3.733 0.278 -1.151
O 1.142 -1.006 1.219
H -1.590 -0.943 0.760
H -3.542 0.349 -0.352
C -1.777 1.189 0.584
H 2.960 -1.955 -0.491
C 0.152 -0.079 1.654
H -0.202 -0.388 2.637
H 0.593 0.921 1.737
H 3.044 0.302 0.323
H -2.241 1.322 1.564
H -2.415 1.092 -1.485
H 0.616 -2.317 -0.277
H -1.111 2.043 0.434
C -2.854 1.184 -0.492
C -0.108 -0.317 -0.665

Structure: CC[C@@H]1CO[C@H](CN)C1

44
C15H27NO
H -2.854 2.743 -1.250
C -3.329 -1.267 -2.090
H 0.522 -0.459 -0.819
O -3.780 -0.019 -1.596
H 4.146 2.485 1.225
H -2.027 -0.090 1.246
C 3.730 1.769 0.519
C 4.229 -0.594 0.582
C 2.625 0.931 1.169
H 3.340 2.329 -0.328
H 1.627 1.326 0.984
H 0.096 -2.122 1.705
H 2.773 0.879 2.262
C -1.436 -1.274 -0.450
H -4.838 1.848 -0.267
H 5.774 0.938 0.432
H -1.853 -2.140 0.081
C -1.505 1.327 -0.293
H -1.330 -0.647 -2.516
N 2.788 -0.390 0.574
H 4.826 0.702 -1.032
C -1.830 -1.412 -1.918
H 2.360 -1.460 2.337
H -2.488 3.166 0.413
C -3.909 1.518 0.194
C -2.683 2.330 -0.258
C 4.775 0.729 0.055
H 0.238 -0.379 1.657
C -3.571 0.094 -0.195
C 2.069 -1.438 1.272
H -1.504 -2.384 -2.299
H -1.102 1.254 -1.303
H -3.617 -1.301 -3.139
H 4.591 -0.777 1.609
C 0.080 -1.304 -0.288
H 4.498 -1.455 -0.029
H -3.850 -2.079 -1.564
H -4.181 -0.659 0.321
C 0.558 -1.296 1.157
H -0.684 1.636 0.353
C -2.086 -0.027 0.155
H -4.029 1.566 1.277
H 2.372 -2.393 0.835
H 0.465 -2.203 -0.781

Structure: C1C[C@@H]2[C@H](CCCN3CCCC3)CCO[C@@H]2C1